Calculated conformers of C=C(/C=C\CC(=O)O)C(C)(C)C (isolated molecules, atoms numbered as in the SMILES, hydrogens last, ±0.4 kJ/mol)

| conformer | shape | energy above the lowest (kJ/mol) |
| --- | --- | --- |
| 1 | C1-C2-C3-C4 -68°; C3-C4-C5-C6 -124°; C4-C5-C6-O7 1°; C5-C6-O8-H19 -180°; C1-C2-C9-C10 114° | 0.0 |
| 2 | C1-C2-C3-C4 55°; C3-C4-C5-C6 -105°; C4-C5-C6-O7 15°; C5-C6-O8-H19 -178°; C1-C2-C9-C10 -121° | 0.1 |
| 3 | C1-C2-C3-C4 -53°; C3-C4-C5-C6 118°; C4-C5-C6-O7 90°; C5-C6-O8-H19 178°; C1-C2-C9-C10 4° | 1.6 |
| 4 | C1-C2-C3-C4 -65°; C3-C4-C5-C6 -113°; C4-C5-C6-O7 115°; C5-C6-O8-H19 178°; C1-C2-C9-C10 120° | 2.0 |